# Computed enthalpies of homolysis (gas phase, 298.15 K, from a machine-learned potential, ±0.5 kcal/mol)

## CC(=O)OC(COC(F)(F)F)c1ccc(C)cc1

| bond | radicals formed | enthalpy of homolysis (kcal/mol) |
| --- | --- | --- |
| C-F | CC(=O)OC(CO[C](F)F)c1ccc(C)cc1 + [F] | 128.4 |
| C-H | CC(=O)OC(COC(F)(F)F)c1c[c]c(C)cc1 + [H] | 112.7 |
| C-H | CC(=O)OC(COC(F)(F)F)c1[c]cc(C)cc1 + [H] | 112.5 |
| C-O | CC(=O)OC(C[O])c1ccc(C)cc1 + F[C](F)F | 104.9 |
| C-C | CC(=O)OC(COC(F)(F)F)c1cc[c]cc1 + [CH3] | 103.7 |
| C-C | CC(=O)O[CH]COC(F)(F)F + Cc1cc[c]cc1 | 102.4 |
| C-O | C[C]=O + Cc1ccc(C([O])COC(F)(F)F)cc1 | 101.8 |
| C-H | CC(=O)OC([CH]OC(F)(F)F)c1ccc(C)cc1 + [H] | 100.0 |
| C-O | [CH2]C(OC(C)=O)c1ccc(C)cc1 + [O]C(F)(F)F | 99.6 |
| C-H | [CH2]C(=O)OC(COC(F)(F)F)c1ccc(C)cc1 + [H] | 98.6 |
| C-C | [CH3] + Cc1ccc(C(COC(F)(F)F)O[C]=O)cc1 | 94.8 |
| C-H | [CH2]c1ccc(C(COC(F)(F)F)OC(C)=O)cc1 + [H] | 89.7 |
| C-H | CC(=O)O[C](COC(F)(F)F)c1ccc(C)cc1 + [H] | 89.7 |
| C-O | CC([O])=O + Cc1ccc([CH]COC(F)(F)F)cc1 | 78.4 |
| C-C | CC(=O)O[CH]c1ccc(C)cc1 + [CH2]OC(F)(F)F | 77.8 |

## CCc1cnccc1S(C)(=O)=O

| bond | radicals formed | enthalpy of homolysis (kcal/mol) |
| --- | --- | --- |
| C-H | CCc1cnc[c]c1S(C)(=O)=O + [H] | 113.9 |
| C-H | CCc1cn[c]cc1S(C)(=O)=O + [H] | 108.3 |
| C-H | CCc1[c]nccc1S(C)(=O)=O + [H] | 107.2 |
| C-H | [CH2]S(=O)(=O)c1ccncc1CC + [H] | 104.2 |
| C-C | [CH2]C + CS(=O)(=O)c1[c]cncc1 | 104.1 |
| C-H | [CH2]Cc1cnccc1S(C)(=O)=O + [H] | 101.8 |
| C-H | C[CH]c1cnccc1S(C)(=O)=O + [H] | 87.7 |
| C-S | CCc1[c]ccnc1 + C[S](=O)=O | 79.5 |
| C-C | [CH3] + [CH2]c1cnccc1S(C)(=O)=O | 77.6 |
| C-S | CCc1cnccc1[S](=O)=O + [CH3] | 71.8 |

## CC(C)(C)C=NC(=O)CCCl

| bond | radicals formed | enthalpy of homolysis (kcal/mol) |
| --- | --- | --- |
| C-H | [CH2]C(C)(C)C=NC(=O)CCCl + [H] | 102.4 |
| C-H | CC(C)(C)[C]=NC(=O)CCCl + [H] | 99.2 |
| C-H | CC(C)(C)C=NC(=O)C[CH]Cl + [H] | 98.1 |
| C-H | CC(C)(C)C=NC(=O)[CH]CCl + [H] | 94.0 |
| C-C | C[C](C)C + [CH]=NC(=O)CCCl | 90.9 |
| C-Cl | [CH2]CC(=O)N=CC(C)(C)C + [Cl] | 84.7 |
| C-C | [CH2]C(=O)N=CC(C)(C)C + [CH2]Cl | 83.9 |
| C-N | CC(C)(C)C=[N] + O=[C]CCCl | 77.8 |
| C-C | [CH3] + C[C](C)C=NC(=O)CCCl | 73.5 |
| C-C | CC(C)(C)C=N[C]=O + [CH2]CCl | 73.1 |

## NCNC(=O)CBr

| bond | radicals formed | enthalpy of homolysis (kcal/mol) |
| --- | --- | --- |
| N-H | NC[N]C(=O)CBr + [H] | 110.2 |
| N-H | [NH]CNC(=O)CBr + [H] | 102.4 |
| C-N | [NH]CN + O=[C]CBr | 98.0 |
| C-N | [CH2]N + [NH]C(=O)CBr | 94.8 |
| C-H | NCNC(=O)[CH]Br + [H] | 94.3 |
| C-H | N[CH]NC(=O)CBr + [H] | 91.4 |
| C-C | NCN[C]=O + [CH2]Br | 86.7 |
| C-N | [NH2] + [CH2]NC(=O)CBr | 83.0 |
| C-Br | [CH2]C(=O)NCN + [Br] | 66.4 |

## NS(=O)(=O)c1ccc(OC(F)(F)F)cn1

| bond | radicals formed | enthalpy of homolysis (kcal/mol) |
| --- | --- | --- |
| C-F | NS(=O)(=O)c1ccc(O[C](F)F)cn1 + [F] | 126.9 |
| C-H | NS(=O)(=O)c1[c]cc(OC(F)(F)F)cn1 + [H] | 115.8 |
| C-H | NS(=O)(=O)c1c[c]c(OC(F)(F)F)cn1 + [H] | 114.0 |
| C-H | NS(=O)(=O)c1ccc(OC(F)(F)F)[c]n1 + [H] | 109.5 |
| C-O | NS(=O)(=O)c1cc[c]cn1 + [O]C(F)(F)F | 109.1 |
| N-H | [NH]S(=O)(=O)c1ccc(OC(F)(F)F)cn1 + [H] | 108.5 |
| C-O | NS(=O)(=O)c1ccc([O])cn1 + F[C](F)F | 82.2 |
| C-S | N[S](=O)=O + FC(F)(F)Oc1cc[c]nc1 | 79.7 |
| N-S | [NH2] + O=[S](=O)c1ccc(OC(F)(F)F)cn1 | 78.9 |

## CBCC#N

| bond | radicals formed | enthalpy of homolysis (kcal/mol) |
| --- | --- | --- |
| C-C | [CH2]BC + [C]#N | 115.7 |
| C-B | [CH3] + [BH]CC#N | 108.0 |
| B-H | C[B]CC#N + [H] | 104.9 |
| C-B | [BH]C + [CH2]C#N | 98.7 |
| C-H | [CH2]BCC#N + [H] | 94.8 |
| C-H | CB[CH]C#N + [H] | 89.2 |

## COC(=O)CP(=O)(OC)OC

| bond | radicals formed | enthalpy of homolysis (kcal/mol) |
| --- | --- | --- |
| O-P | COC(=O)C[P](=O)OC + C[O] | 111.1 |
| C-O | C[O] + COP(=O)(C[C]=O)OC | 101.6 |
| C-H | [CH2]OP(=O)(CC(=O)OC)OC + [H] | 100.4 |
| C-H | [CH2]OC(=O)CP(=O)(OC)OC + [H] | 100.0 |
| C-H | COC(=O)[CH]P(=O)(OC)OC + [H] | 99.7 |
| C-C | CO[C]=O + [CH2]P(=O)(OC)OC | 93.3 |
| C-O | COC(=O)CP([O])(=O)OC + [CH3] | 92.3 |
| C-O | [CH3] + COP(=O)(CC([O])=O)OC | 89.0 |
| C-P | [CH2]C(=O)OC + CO[P](=O)OC | 87.3 |

## C=C(OC)C1CC1

| bond | radicals formed | enthalpy of homolysis (kcal/mol) |
| --- | --- | --- |
| C-H | [CH]=C(OC)C1CC1 + [H] | 113.1 |
| C-C | C=[C]OC + [CH]1CC1 | 110.8 |
| C-H | C=C(OC)C1[CH]C1 + [H] | 108.7 |
| C-H | C=C(OC)[C]1CC1 + [H] | 99.1 |
| C-O | C=[C]C1CC1 + C[O] | 99.0 |
| C-H | [CH2]OC(=C)C1CC1 + [H] | 98.4 |
| C-O | C=C([O])C1CC1 + [CH3] | 59.7 |